One bond to hydrogen stretched or pressed: calculated positions (Å) and forces (eV/Å, ±0.009); atoms in the order of the SMILES, hydrogens last

| molecule | bond | relaxed length (Å) | length (Å) | force on H, away from its neighbour (eV/Å) | energy above the relaxed shape (eV) |
| --- | --- | --- | --- | --- | --- |
| N#CC/C=C\S | C5–H10 | 1.080 | 1.296 | -4.177 | 0.551 |
| CC(=O)[C@@H]1CCN([N+](=O)[O-])C(=O)C1 | C6–H21 | 1.091 | 1.200 | -2.575 | 0.156 |
| C=C(CO)CO/C=C\S | C8–H18 | 1.078 | 1.293 | -4.262 | 0.560 |
| C/N=C(/C)OC(C)=O | C7–H17 | 1.088 | 1.307 | -4.027 | 0.540 |
| CN(C)/C=C/C=N\S | C1–H11 | 1.087 | 0.957 | 6.486 | 0.375 |
| FC(F)[C@H]1CC[C@H](F)CC1 | C5–H14 | 1.088 | 1.415 | -4.481 | 0.993 |

N#CC/C=C\S

| atom | x (Å) | y (Å) | z (Å) | Fx (eV/Å) | Fy (eV/Å) | Fz (eV/Å) |
| --- | --- | --- | --- | --- | --- | --- |
| N1 | 1.067 | 2.584 | 1.866 | -0.002 | 0.018 | 0.006 |
| C2 | 1.011 | 1.599 | 1.265 | -0.008 | -0.022 | -0.014 |
| C3 | 0.935 | 0.360 | 0.488 | 0.009 | -0.021 | -0.007 |
| C4 | -0.151 | 0.418 | -0.550 | -0.147 | 0.100 | -0.184 |
| C5 | -0.915 | -0.624 | -0.881 | -2.722 | 0.227 | -2.712 |
| S6 | -0.714 | -2.225 | -0.184 | -0.080 | 0.057 | -0.112 |
| H7 | 1.910 | 0.197 | 0.022 | -0.012 | 0.000 | 0.007 |
| H8 | 0.763 | -0.470 | 1.173 | 0.008 | -0.014 | 0.025 |
| H9 | -0.300 | 1.357 | -1.064 | 0.012 | -0.017 | 0.017 |
| H10 | -1.819 | -0.508 | -1.802 | 2.935 | -0.324 | 2.955 |
| H11 | -1.936 | -2.669 | -0.486 | 0.005 | -0.005 | 0.018 |

CC(=O)[C@@H]1CCN([N+](=O)[O-])C(=O)C1

| atom | x (Å) | y (Å) | z (Å) | Fx (eV/Å) | Fy (eV/Å) | Fz (eV/Å) |
| --- | --- | --- | --- | --- | --- | --- |
| C1 | 2.039 | 0.251 | -2.615 | -0.042 | -0.003 | 0.003 |
| C2 | 1.904 | -0.257 | -1.206 | 0.024 | -0.011 | 0.009 |
| O3 | 2.857 | -0.619 | -0.553 | 0.000 | 0.004 | -0.005 |
| C4 | 0.502 | -0.269 | -0.616 | -0.016 | 0.005 | -0.005 |
| C5 | 0.225 | 1.085 | 0.041 | -0.075 | -0.036 | -0.101 |
| C6 | -1.171 | 1.114 | 0.626 | -1.593 | -0.200 | -1.603 |
| N7 | -1.326 | 0.001 | 1.572 | -0.027 | 0.117 | -0.103 |
| N8 | -2.511 | 0.084 | 2.356 | -0.071 | 0.070 | -0.011 |
| O9 | -3.343 | 0.897 | 1.987 | 0.044 | -0.063 | 0.035 |
| O10 | -2.558 | -0.619 | 3.333 | 0.006 | -0.006 | -0.004 |
| C11 | -0.947 | -1.314 | 1.187 | 0.002 | -0.032 | -0.007 |
| O12 | -1.583 | -2.290 | 1.480 | -0.002 | 0.008 | -0.003 |
| C13 | 0.356 | -1.364 | 0.430 | 0.017 | 0.010 | -0.020 |
| H14 | 1.470 | 1.170 | -2.753 | 0.007 | -0.009 | 0.000 |
| H15 | 1.620 | -0.491 | -3.298 | 0.007 | 0.013 | 0.011 |
| H16 | 3.084 | 0.414 | -2.855 | 0.022 | 0.002 | -0.010 |
| H17 | -0.219 | -0.416 | -1.426 | 0.003 | 0.007 | 0.013 |
| H18 | 0.309 | 1.897 | -0.682 | -0.002 | 0.005 | 0.005 |
| H19 | 0.964 | 1.256 | 0.825 | -0.006 | -0.002 | 0.025 |
| H20 | -1.337 | 2.035 | 1.178 | -0.088 | -0.027 | -0.080 |
| H21 | -2.003 | 1.049 | -0.236 | 1.792 | 0.157 | 1.843 |
| H22 | 1.165 | -1.259 | 1.155 | 0.001 | -0.003 | 0.010 |
| H23 | 0.428 | -2.357 | -0.005 | -0.003 | -0.005 | 0.000 |

C=C(CO)CO/C=C\S

| atom | x (Å) | y (Å) | z (Å) | Fx (eV/Å) | Fy (eV/Å) | Fz (eV/Å) |
| --- | --- | --- | --- | --- | --- | --- |
| C1 | -2.082 | -0.419 | -0.891 | -0.012 | 0.016 | 0.011 |
| C2 | -1.098 | -0.458 | 0.005 | 0.005 | -0.012 | -0.027 |
| C3 | -1.034 | 0.447 | 1.204 | -0.008 | 0.036 | 0.013 |
| O4 | -2.181 | 1.249 | 1.387 | 0.006 | -0.022 | -0.004 |
| C5 | 0.039 | -1.430 | -0.120 | -0.026 | 0.009 | 0.000 |
| O6 | 1.306 | -0.784 | 0.014 | 0.046 | 0.002 | 0.051 |
| C7 | 1.582 | 0.094 | -0.993 | -0.004 | 0.103 | -0.266 |
| C8 | 2.462 | 1.082 | -0.829 | 0.877 | 2.397 | -2.932 |
| S9 | 3.326 | 1.435 | 0.652 | 0.037 | 0.091 | -0.110 |
| H10 | -2.082 | -1.081 | -1.746 | 0.005 | -0.008 | -0.006 |
| H11 | -2.901 | 0.279 | -0.792 | 0.002 | -0.004 | -0.001 |
| H12 | -0.827 | -0.156 | 2.095 | 0.005 | -0.008 | 0.005 |
| H13 | -0.196 | 1.135 | 1.091 | -0.007 | -0.002 | 0.000 |
| H14 | -2.925 | 0.669 | 1.560 | 0.007 | 0.004 | 0.000 |
| H15 | -0.013 | -1.960 | -1.074 | 0.003 | 0.002 | 0.006 |
| H16 | 0.019 | -2.160 | 0.688 | 0.004 | -0.002 | 0.003 |
| H17 | 1.073 | -0.069 | -1.935 | 0.003 | -0.004 | 0.014 |
| H18 | 2.738 | 1.860 | -1.824 | -0.923 | -2.581 | 3.264 |
| H19 | 2.840 | 0.397 | 1.341 | -0.019 | -0.018 | -0.018 |

C/N=C(/C)OC(C)=O

| atom | x (Å) | y (Å) | z (Å) | Fx (eV/Å) | Fy (eV/Å) | Fz (eV/Å) |
| --- | --- | --- | --- | --- | --- | --- |
| C1 | -0.698 | 2.130 | 0.359 | 0.006 | -0.013 | -0.014 |
| N2 | -0.867 | 1.040 | 1.299 | 0.004 | -0.016 | 0.012 |
| C3 | -0.651 | -0.141 | 0.940 | 0.000 | 0.002 | -0.022 |
| C4 | -0.746 | -1.327 | 1.829 | -0.001 | 0.010 | -0.003 |
| O5 | -0.337 | -0.502 | -0.395 | 0.006 | 0.027 | 0.031 |
| C6 | 0.962 | -0.352 | -0.758 | -0.111 | -0.250 | -0.047 |
| C7 | 1.159 | -0.748 | -2.190 | -0.689 | -3.363 | -0.303 |
| O8 | 1.812 | 0.042 | -0.008 | 0.041 | 0.027 | -0.029 |
| H9 | 0.280 | 2.579 | 0.527 | 0.006 | 0.007 | 0.004 |
| H10 | -0.767 | 1.823 | -0.685 | -0.005 | 0.001 | -0.005 |
| H11 | -1.454 | 2.883 | 0.561 | -0.010 | 0.013 | 0.008 |
| H12 | -1.068 | -1.018 | 2.818 | 0.001 | 0.002 | 0.000 |
| H13 | -1.448 | -2.050 | 1.416 | -0.002 | -0.002 | -0.001 |
| H14 | 0.230 | -1.807 | 1.894 | -0.001 | -0.002 | 0.001 |
| H15 | 2.184 | -0.548 | -2.480 | 0.007 | -0.182 | -0.025 |
| H16 | 0.468 | -0.198 | -2.823 | -0.063 | -0.182 | -0.040 |
| H17 | 0.896 | -2.021 | -2.327 | 0.809 | 3.921 | 0.434 |

CN(C)/C=C/C=N\S

| atom | x (Å) | y (Å) | z (Å) | Fx (eV/Å) | Fy (eV/Å) | Fz (eV/Å) |
| --- | --- | --- | --- | --- | --- | --- |
| C1 | 2.186 | 0.493 | 1.484 | -5.947 | 0.421 | 1.642 |
| N2 | 1.361 | 0.139 | 0.348 | -0.128 | 0.028 | -0.036 |
| C3 | 1.596 | -1.166 | -0.226 | -0.007 | 0.033 | -0.014 |
| C4 | 0.106 | 0.661 | 0.276 | 0.026 | -0.035 | -0.010 |
| C5 | -0.949 | 0.157 | -0.408 | -0.012 | -0.015 | -0.014 |
| C6 | -2.192 | 0.887 | -0.440 | -0.027 | -0.016 | -0.013 |
| N7 | -3.298 | 0.574 | -1.023 | 0.027 | 0.011 | 0.010 |
| S8 | -3.315 | -0.895 | -1.890 | 0.005 | -0.002 | 0.000 |
| H9 | 2.004 | -0.162 | 2.343 | -0.108 | 0.022 | 0.033 |
| H10 | 1.974 | 1.517 | 1.779 | -0.084 | -0.011 | 0.032 |
| H11 | 3.110 | 0.431 | 1.243 | 6.253 | -0.436 | -1.667 |
| H12 | 2.662 | -1.377 | -0.196 | 0.012 | -0.012 | -0.003 |
| H13 | 1.268 | -1.178 | -1.264 | 0.014 | -0.003 | 0.012 |
| H14 | 1.062 | -1.953 | 0.317 | -0.007 | -0.009 | 0.008 |
| H15 | -0.015 | 1.594 | 0.814 | -0.007 | 0.005 | 0.010 |
| H16 | -0.880 | -0.784 | -0.936 | -0.001 | 0.011 | 0.009 |
| H17 | -2.222 | 1.830 | 0.102 | 0.001 | 0.011 | 0.003 |
| H18 | -4.582 | -0.762 | -2.287 | -0.008 | -0.001 | -0.002 |

FC(F)[C@H]1CC[C@H](F)CC1

| atom | x (Å) | y (Å) | z (Å) | Fx (eV/Å) | Fy (eV/Å) | Fz (eV/Å) |
| --- | --- | --- | --- | --- | --- | --- |
| F1 | 2.631 | -1.110 | 1.573 | -0.029 | -0.087 | -0.028 |
| C2 | 1.703 | -1.555 | 0.681 | 0.073 | 0.017 | 0.061 |
| F3 | 1.292 | -2.775 | 1.123 | -0.015 | 0.002 | -0.010 |
| C4 | 0.540 | -0.601 | 0.608 | 0.222 | 0.104 | 0.245 |
| C5 | 1.010 | 0.787 | 0.181 | 2.354 | 1.306 | 2.370 |
| C6 | -0.168 | 1.752 | 0.083 | 0.225 | 0.140 | 0.224 |
| C7 | -1.213 | 1.216 | -0.869 | -0.035 | -0.046 | -0.052 |
| F8 | -2.298 | 2.091 | -0.892 | 0.048 | -0.015 | 0.010 |
| C9 | -1.695 | -0.156 | -0.458 | -0.032 | -0.024 | 0.002 |
| C10 | -0.523 | -1.128 | -0.354 | 0.011 | 0.091 | -0.094 |
| H11 | 2.205 | -1.701 | -0.276 | 0.009 | 0.008 | -0.007 |
| H12 | 0.119 | -0.546 | 1.617 | -0.006 | 0.002 | -0.007 |
| H13 | 1.503 | 0.711 | -0.795 | 0.195 | 0.108 | 0.193 |
| H14 | 1.973 | 1.282 | 1.092 | -3.024 | -1.563 | -2.914 |
| H15 | 0.162 | 2.736 | -0.249 | -0.009 | -0.030 | 0.002 |
| H16 | -0.631 | 1.874 | 1.065 | 0.000 | -0.003 | -0.020 |
| H17 | -0.816 | 1.188 | -1.888 | 0.003 | -0.009 | -0.003 |
| H18 | -2.433 | -0.517 | -1.174 | -0.001 | 0.003 | 0.006 |
| H19 | -2.192 | -0.067 | 0.511 | 0.005 | 0.001 | -0.005 |
| H20 | -0.071 | -1.262 | -1.343 | -0.013 | -0.005 | 0.005 |
| H21 | -0.875 | -2.106 | -0.031 | 0.018 | -0.001 | 0.025 |